**Calculated effects of one substituent (isolated molecules, 298.15 K, ±2 kJ/mol)**

Bond dissociation enthalpy

substituent: molecule; product; bond dissociation enthalpy (kJ/mol)
vinyl: C=Cc1nccc(C(F)(F)F)n1; C=Cc1nc[c]c(C(F)(F)F)n1 + [H]; 486
benzyl: FC(F)(F)c1ccnc(Cc2ccccc2)n1; FC(F)(F)c1[c]cnc(Cc2ccccc2)n1 + [H]; 485
tert-butyl: CC(C)(C)c1nccc(C(F)(F)F)n1; CC(C)(C)c1nc[c]c(C(F)(F)F)n1 + [H]; 485
mercapto: FC(F)(F)c1ccnc(S)n1; FC(F)(F)c1[c]cnc(S)n1 + [H]; 488
hydroxymethyl: OCc1nccc(C(F)(F)F)n1; OCc1nc[c]c(C(F)(F)F)n1 + [H]; 488
H: FC(F)(F)c1ccncn1; FC(F)(F)c1[c]cncn1 + [H]; 484
carboxy: O=C(O)c1nccc(C(F)(F)F)n1; O=C(O)c1nc[c]c(C(F)(F)F)n1 + [H]; 488
nitro: O=[N+]([O-])c1nccc(C(F)(F)F)n1; O=[N+]([O-])c1nc[c]c(C(F)(F)F)n1 + [H]; 490
acetamido: CC(=O)Nc1nccc(C(F)(F)F)n1; CC(=O)Nc1nc[c]c(C(F)(F)F)n1 + [H]; 491
ethynyl: C#Cc1nccc(C(F)(F)F)n1; C#Cc1nc[c]c(C(F)(F)F)n1 + [H]; 486
trifluoromethyl: FC(F)(F)c1ccnc(C(F)(F)F)n1; FC(F)(F)c1[c]cnc(C(F)(F)F)n1 + [H]; 488
methoxycarbonyl: COC(=O)c1nccc(C(F)(F)F)n1; COC(=O)c1nc[c]c(C(F)(F)F)n1 + [H]; 486

amino: NC(CC=O)CC1CC1; N[CH]CC=O + [CH2]C1CC1; 333
silyl: O=CCC([SiH3])CC1CC1; O=CC[CH][SiH3] + [CH2]C1CC1; 338
benzyl: O=CCC(Cc1ccccc1)CC1CC1; O=CC[CH]Cc1ccccc1 + [CH2]C1CC1; 356
methyl: CC(CC=O)CC1CC1; C[CH]CC=O + [CH2]C1CC1; 356
2-thienyl: O=CCC(CC1CC1)c1cccs1; O=CC[CH]c1cccs1 + [CH2]C1CC1; 299
H: O=CCCCC1CC1; [CH2]CC=O + [CH2]C1CC1; 362
difluoromethyl: O=CCC(CC1CC1)C(F)F; O=CC[CH]C(F)F + [CH2]C1CC1; 365
cyclopropyl: O=CCC(CC1CC1)C1CC1; O=CC[CH]C1CC1 + [CH2]C1CC1; 351
vinyl: C=CC(CC=O)CC1CC1; C=C[CH]CC=O + [CH2]C1CC1; 301

Deprotonation enthalpy

substituent: molecule; product; deprotonation enthalpy (kJ/mol)
4-aminophenyl: CCC(N)(C#N)c1ccc(N)cc1; CCC([NH-])(C#N)c1ccc(N)cc1; 1568
4-methylphenyl: CCC(N)(C#N)c1ccc(C)cc1; CCC([NH-])(C#N)c1ccc(C)cc1; 1563
isopropenyl: C=C(C)C(N)(C#N)CC; C=C(C)C([NH-])(C#N)CC; 1567
4-fluorophenyl: CCC(N)(C#N)c1ccc(F)cc1; CCC([NH-])(C#N)c1ccc(F)cc1; 1548
ethynyl: C#CC(N)(C#N)CC; C#CC([NH-])(C#N)CC; 1551
benzyl: CCC(N)(C#N)Cc1ccccc1; CCC([NH-])(C#N)Cc1ccccc1; 1565
H: CCC(N)C#N; CCC([NH-])C#N; 1583